## Geometry and vibrations, computed (isolated molecules, Å, at the energy minimum)

### c1cc2c([nH]1)CCCCCC2, C10H15N

26
c1cc2c([nH]1)CCCCCC2 C10H15N
C -0.1850 1.7715 -0.1935
C 1.5259 -1.3246 0.6588
H 2.5364 -1.7153 0.8025
C -0.1767 0.2275 1.8614
H -1.5867 1.7806 1.4399
H 0.0089 2.3743 1.8645
H -0.8335 -0.5157 1.4050
C -0.5185 1.6043 1.2948
H 1.9098 0.6520 1.4222
H 1.6679 -0.5689 2.6406
H 2.0739 -0.0788 -1.0032
H 1.7416 -1.7377 -1.4408
C -1.9760 0.4637 -1.5992
H 0.8985 1.8491 -0.3125
C 0.0191 -0.5266 -1.2438
C -2.0156 -0.7875 -2.1633
H -0.6026 2.7141 -0.5508
H -0.5328 -2.2893 -2.2658
N -0.8021 -1.3818 -1.9362
C -0.6857 0.6341 -1.0200
H -0.4211 0.2375 2.9247
C 1.3941 -0.9135 -0.8128
C 1.2890 -0.2111 1.6821
H 0.8384 -2.1493 0.8658
H -2.7777 1.1831 -1.6068
H -2.7894 -1.2916 -2.7135

Vibrational wavenumbers, cm⁻¹: 89, 136, 174, 216, 242, 321, 337, 371, 396, 450, 472, 509, 605, 643, 693, 699, 728, 761, 794, 850, 851, 882, 903, 917, 972, 999, 1015, 1058, 1076, 1086, 1116, 1124, 1149, 1177, 1198, 1227, 1256, 1278, 1292, 1315, 1326, 1361, 1374, 1376, 1382, 1396, 1400, 1446, 1482, 1486, 1488, 1491, 1499, 1506, 1508, 1523, 1635, 3017, 3018, 3020, 3022, 3030, 3036, 3060, 3061, 3067, 3071, 3080, 3082, 3239, 3272, 3682
Zero-point energy: 147.0 kcal/mol
Entropy at 298.15 K (vibrations below 60 cm^-1 counted as 60): 394.7 J/(mol K)
Rotational constants (GHz): 1.680, 1.052, 0.764

### c1cc2c([nH]1)CCCO2, C7H9NO

18
c1cc2c([nH]1)CCCO2 C7H9NO
C 0.4971 -1.2281 -0.7147
C -0.5997 -0.7721 -1.6835
C 0.5707 0.5181 2.5405
C -0.2436 1.3688 1.8310
O -1.0666 1.3292 -0.5104
H 1.5470 -1.2681 1.9833
H 0.9097 0.5679 3.5591
H -1.5674 -1.1443 -1.3445
H 0.3518 -2.2763 -0.4462
H -0.7040 2.2699 2.1943
N 0.9531 -0.5072 1.7172
H 0.3154 1.1507 -2.0238
C -0.3463 0.8168 0.5290
C -0.6656 0.7478 -1.7488
H 1.4784 -1.1497 -1.1909
C 0.3922 -0.3372 0.4720
H -0.4222 -1.1641 -2.6850
H -1.4001 1.0782 -2.4786

Vibrational wavenumbers, cm⁻¹: 120, 203, 291, 348, 384, 393, 455, 515, 625, 669, 686, 704, 713, 839, 873, 892, 915, 940, 1007, 1067, 1097, 1102, 1124, 1184, 1216, 1224, 1278, 1309, 1312, 1366, 1378, 1412, 1454, 1480, 1492, 1509, 1512, 1545, 1654, 3006, 3018, 3049, 3063, 3104, 3121, 3262, 3280, 3697
Zero-point energy: 95.6 kcal/mol
Entropy at 298.15 K (vibrations below 60 cm^-1 counted as 60): 347.5 J/(mol K)
Rotational constants (GHz): 3.421, 1.592, 1.129

### c1cc2c([nH]1)CCCS2, C7H9NS

18
c1cc2c([nH]1)CCCS2 C7H9NS
H -1.8008 -0.4379 2.6689
H -0.2243 1.3872 1.9092
C -0.8659 0.0053 -0.7944
H 0.5416 0.1695 2.9260
S -2.1625 -0.1015 0.3768
C -1.1450 -0.5440 1.8063
N 1.1577 0.1434 -1.6721
H -1.9042 0.0037 -2.7814
H 0.6247 0.1773 -3.7394
H 2.1551 0.1975 -1.7547
C 0.4716 0.0743 -0.4839
H 1.6052 -0.8935 1.0437
C 0.2789 0.1279 -2.7228
C 1.1212 0.0700 0.8574
C -0.9914 0.0404 -2.2135
H -0.8542 -1.5924 1.7231
H 1.9050 0.8299 0.9016
C 0.0872 0.3427 1.9492

Vibrational wavenumbers, cm⁻¹: 91, 190, 257, 301, 338, 367, 432, 439, 543, 624, 645, 669, 707, 717, 847, 852, 899, 915, 928, 1036, 1051, 1073, 1105, 1153, 1161, 1197, 1231, 1259, 1284, 1322, 1376, 1380, 1439, 1469, 1482, 1486, 1506, 1514, 1613, 3012, 3041, 3046, 3056, 3094, 3113, 3255, 3276, 3684
Zero-point energy: 93.6 kcal/mol
Entropy at 298.15 K (vibrations below 60 cm^-1 counted as 60): 361.5 J/(mol K)
Rotational constants (GHz): 2.491, 1.357, 0.909